## Calculated tautomeric equilibria (gas phase, 298.15 K, machine-learned potential, ±1.9 kJ/mol)

tautomer A: tautomer B | ΔH (A to B) (kJ/mol) | ΔG (A to B) (kJ/mol) | B at equilibrium (%)
N=C(O)CNS(=O)(=O)CF: NC(=O)CNS(=O)(=O)CF | -59 | -58 | >99
NC(O)=CNS(=O)(=O)CF: NC(=O)CNS(=O)(=O)CF | -80 | -81 | >99
NC(O)=CNS(=O)(=O)CO: NC(=O)CNS(=O)(=O)CO | -103 | -101 | >99
N=C(O)CNS(=O)(=O)CO: NC(=O)CNS(=O)(=O)CO | -63 | -62 | >99
NC(O)=CNS(=O)(=O)CS: NC(=O)CNS(=O)(=O)CS | -106 | -106 | >99
N=C(O)CNS(=O)(=O)CS: NC(=O)CNS(=O)(=O)CS | -52 | -53 | >99